Conformers, calculated (isolated molecules, atoms numbered as in the SMILES, hydrogens last, ±0.4 kJ/mol)

OC(O)([SiH3])CCCl:

conformer: shape, relative energy (kJ/mol)
1: H8-O1-C2-O3 50°; O1-C2-O3-H9 73°; O1-C2-C5-C6 -48°; C2-C5-C6-Cl7 -70°, 0.0
2: H8-O1-C2-O3 -65°; O1-C2-O3-H9 -50°; O1-C2-C5-C6 174°; C2-C5-C6-Cl7 75°, 2.8
3: H8-O1-C2-O3 65°; O1-C2-O3-H9 55°; O1-C2-C5-C6 175°; C2-C5-C6-Cl7 180°, 4.0
4: H8-O1-C2-O3 58°; O1-C2-O3-H9 58°; O1-C2-C5-C6 -61°; C2-C5-C6-Cl7 177°, 4.6
5: H8-O1-C2-O3 78°; O1-C2-O3-H9 54°; O1-C2-C5-C6 -49°; C2-C5-C6-Cl7 83°, 8.6

OC(O)([SiH3])Cc1ccc(Cl)cc1:

1: H13-O1-C2-O3 -51°; O1-C2-O3-H14 -67°; O1-C2-C5-C6 67°; C2-C5-C6-C7 94°, 0.0
2: H13-O1-C2-O3 62°; O1-C2-O3-H14 58°; O1-C2-C5-C6 -171°; C2-C5-C6-C7 -73°, 4.4
3: H13-O1-C2-O3 -58°; O1-C2-O3-H14 -55°; O1-C2-C5-C6 -170°; C2-C5-C6-C7 -73°, 4.6
4: H13-O1-C2-O3 178°; O1-C2-O3-H14 53°; O1-C2-C5-C6 -63°; C2-C5-C6-C7 86°, 11.7

OC(O)([SiH3])Cc1ccncc1:

1: H12-O1-C2-O3 52°; O1-C2-O3-H13 66°; O1-C2-C5-C6 -67°; C2-C5-C6-C7 83°, 0.0
2: H12-O1-C2-O3 59°; O1-C2-O3-H13 61°; O1-C2-C5-C6 70°; C2-C5-C6-C7 -73°, 4.2
3: H12-O1-C2-O3 60°; O1-C2-O3-H13 54°; O1-C2-C5-C6 171°; C2-C5-C6-C7 -103°, 4.3
4: H12-O1-C2-O3 180°; O1-C2-O3-H13 53°; O1-C2-C5-C6 -64°; C2-C5-C6-C7 85°, 11.5
5: H12-O1-C2-O3 -97°; O1-C2-O3-H13 37°; O1-C2-C5-C6 173°; C2-C5-C6-C7 -105°, 17.5

OC(O)C[C@@H]1CO1:

1: H8-O1-C2-O3 -80°; O1-C2-O3-H10 -48°; O1-C2-C4-C5 -67°; C2-C4-C5-C6 132°; hydrogen bond O1-H···O7 2.01 Å, 0.0
2: H8-O1-C2-O3 52°; O1-C2-O3-H10 76°; O1-C2-C4-C5 -67°; C2-C4-C5-C6 38°; hydrogen bond O3-H···O7 1.90 Å, 1.6
3: H8-O1-C2-O3 61°; O1-C2-O3-H10 61°; O1-C2-C4-C5 63°; C2-C4-C5-C6 143°, 7.0
4: H8-O1-C2-O3 52°; O1-C2-O3-H10 89°; O1-C2-C4-C5 -168°; C2-C4-C5-C6 147°, 8.5
5: H8-O1-C2-O3 -63°; O1-C2-O3-H10 -58°; O1-C2-C4-C5 176°; C2-C4-C5-C6 -91°, 9.5

OC(O)CS:

1: H6-O1-C2-O3 74°; O1-C2-O3-H8 49°; O1-C2-C4-S5 55°; C2-C4-S5-H11 63°, 0.0
2: H6-O1-C2-O3 -63°; O1-C2-O3-H8 -57°; O1-C2-C4-S5 -67°; C2-C4-S5-H11 58°, 9.0
3: H6-O1-C2-O3 56°; O1-C2-O3-H8 59°; O1-C2-C4-S5 -65°; C2-C4-S5-H11 52°, 10.8
4: H6-O1-C2-O3 -64°; O1-C2-O3-H8 -56°; O1-C2-C4-S5 -69°; C2-C4-S5-H11 -81°, 16.6
5: H6-O1-C2-O3 54°; O1-C2-O3-H8 64°; O1-C2-C4-S5 176°; C2-C4-S5-H11 -71°, 17.4

OCC(O)(O)C(F)(F)F:

1: H10-O1-C2-C3 -69°; O1-C2-C3-O4 -52°; C2-C3-O4-H13 35°; C2-C3-O5-H14 -166°; C2-C3-C6-F7 -176°; hydrogen bond O4-H···O1 2.17 Å, 0.0
2: H10-O1-C2-C3 78°; O1-C2-C3-O4 160°; C2-C3-O4-H13 -172°; C2-C3-O5-H14 -21°; C2-C3-C6-F7 -179°; hydrogen bond O5-H···O1 2.07 Å, 7.9
3: H10-O1-C2-C3 -166°; O1-C2-C3-O4 -80°; C2-C3-O4-H13 168°; C2-C3-O5-H14 -37°; C2-C3-C6-F7 54°; hydrogen bond O5-H···O1 2.04 Å, 10.8
4: H10-O1-C2-C3 -170°; O1-C2-C3-O4 167°; C2-C3-O4-H13 -177°; C2-C3-O5-H14 -37°; C2-C3-C6-F7 69°; hydrogen bond O5-H···O1 2.11 Å, 14.2
5: H10-O1-C2-C3 -48°; O1-C2-C3-O4 52°; C2-C3-O4-H13 -179°; C2-C3-O5-H14 -56°; C2-C3-C6-F7 60°, 15.6